**Reaction enthalpies from bond strengths, calculated (isolated molecules, 298.15 K, bond dissociation enthalpies in kJ/mol, from a machine-learned potential, ±3 kJ/mol)**

Clc1ccc2ccc(Cc3ccccc3)nc2c1 + CCl → Cc1ccc2ccc(Cl)cc2n1 + ClCc1ccccc1
Broken: C-C in Clc1ccc2ccc(Cc3ccccc3)nc2c1 364.6, C-Cl in CCl 349.7
Formed: C-C in Cc1ccc2ccc(Cl)cc2n1 416.2, C-Cl in ClCc1ccccc1 299.6
ΔH = 714.3 - 715.8 = -1.5 kJ/mol